# Electron affinities of radicals (calculated, gas phase, 298.15 K, ±0.02 eV)

{"radical": "O=C(O)[CH]Oc1cccc(O)c1", "anion": "O=C(O)[CH-]Oc1cccc(O)c1", "electron_affinity_ev": 1.949}
{"radical": "O=C(O)[CH]Oc1cccc([N+](=O)[O-])c1", "anion": "O=C(O)[CH-]Oc1cccc([N+](=O)[O-])c1", "electron_affinity_ev": 2.307}
{"radical": "[O]c1cccc(OCC(=O)O)c1", "anion": "O=C(O)COc1cccc([O-])c1", "electron_affinity_ev": 2.689}
{"radical": "[O]C(=O)c1cccc(OCBr)c1", "anion": "O=C([O-])c1cccc(OCBr)c1", "electron_affinity_ev": 3.775}
{"radical": "[O]C(=O)COc1cccc(O)c1", "anion": "O=C([O-])COc1cccc(O)c1", "electron_affinity_ev": 3.951}
{"radical": "[O]C(=O)COc1cccc([N+](=O)[O-])c1", "anion": "O=C([O-])COc1cccc([N+](=O)[O-])c1", "electron_affinity_ev": 4.217}